Heats of reaction, calculated (gas phase, 298.15 K, ±3 kJ/mol)

reaction: reaction enthalpy (kJ/mol) | Gibbs energy of reaction (kJ/mol) | log10 K
- CON1CCC(C(=O)O)CC1 + CN (methylamine) = CNC(=O)C1CCN(OC)CC1 + O (water): -29 | -28 | 5.0
- CON1CCC(C(=O)O)CC1 + ClCl (chlorine) = O=C(O)C1CCN(OCCl)CC1 + Cl (hydrogen chloride): -139 | -136 | 23.8
- CON1CCC(C(=O)O)CC1 + ClCl (chlorine) = CON1CCC(C(=O)O)C(Cl)C1 + Cl (hydrogen chloride): -128 | -126 | 22.1
- CON1CCC(C(=O)O)CC1 + C (methane) = CON1CCC(C)CC1 + O=CO (formic acid): 33 | 25 | -4.3
- CON1CCC(C(=O)O)CC1 = CON1CCCCC1 + O=C=O (carbon dioxide): -26 | -72 | 12.5
- CON1CCC(C(=O)O)CC1 + CO (methanol) = COC(=O)C1CCN(OC)CC1 + O (water): -23 | -19 | 3.3
- CON1CCC(C(C)=O)CC1 + C (methane) = CC (ethane) + CON1CCC(C=O)CC1: 40 | 37 | -6.4
- CON1CCC(C(C)=O)CC1 + O (water) = CON1CCC(C(C)(O)O)CC1: -23 | 28 | -4.9
- CON1CCC(C(C)=O)CC1 + C#N (hydrogen cyanide) = CON1CCC(C(C)(O)C#N)CC1: -47 | 3 | -0.5
- CON1CCC(C(C)=O)CC1 + ClCl (chlorine) = CON1CCC(C(=O)CCl)CC1 + Cl (hydrogen chloride): -107 | -103 | 18.1
- CON1CCC(C(C)=O)CC1 + CO (methanol) = CON1CCC(C(C)(O)OC)CC1: -37 | 22 | -3.8
- CON1CCC(C(C)=O)CC1 + ClCl (chlorine) = CON1CCC(C(C)=O)C(Cl)C1 + Cl (hydrogen chloride): -123 | -119 | 20.9
- CON1CCC(C(C)=O)CC1 + NO (hydroxylamine) = CON1CCC(C(C)=NO)CC1 + O (water): -47 | -40 | 7.0
- CON1CCC(C(C)=O)CC1 + CN (methylamine) = CN=C(C)C1CCN(OC)CC1 + O (water): -2 | 4 | -0.6
- CON1CCC(C(C)C)CC1 + ClCl (chlorine) = CON1CCC(C(C)C)C(Cl)C1 + Cl (hydrogen chloride): -126 | -124 | 21.6
- CON1CCC(C(C)C)CC1 + C (methane) = CC (ethane) + CCC1CCN(OC)CC1: -1 | -7 | 1.2
- CON1CCC(C(C)C)CC1 + C (methane) = CCC (propane) + CON1CCC(C)CC1: -3 | -12 | 2.0
- CON1CCC(C(C)C)CC1 + ClCl (chlorine) = CC(C)C1CCN(OCCl)CC1 + Cl (hydrogen chloride): -152 | -149 | 26.1